Bond dissociation enthalpy by substituent (calculated, gas phase, 298.15 K, ±2 kJ/mol)

substituent: molecule, product, bond dissociation enthalpy (kJ/mol)
- isopropyl: CC(C)CC(C)C(=O)O, CC(C)C[CH]C(=O)O + [CH3], 344
- hydroxymethyl: CC(CCO)C(=O)O, [CH3] + O=C(O)[CH]CCO, 346
- benzyl: CC(CCc1ccccc1)C(=O)O, [CH3] + O=C(O)[CH]CCc1ccccc1, 349
- aminomethyl: CC(CCN)C(=O)O, [CH3] + NCC[CH]C(=O)O, 350
- acetamido: CC(=O)NCC(C)C(=O)O, CC(=O)NC[CH]C(=O)O + [CH3], 358
- dimethylamino: CC(CN(C)C)C(=O)O, [CH3] + CN(C)C[CH]C(=O)O, 355
- acetyl: CC(=O)CC(C)C(=O)O, CC(=O)C[CH]C(=O)O + [CH3], 353
- methylsulfonyl: CC(CS(C)(=O)=O)C(=O)O, [CH3] + CS(=O)(=O)C[CH]C(=O)O, 346
- acetoxy: CC(=O)OCC(C)C(=O)O, CC(=O)OC[CH]C(=O)O + [CH3], 356
- nitro: CC(C[N+](=O)[O-])C(=O)O, [CH3] + O=C(O)[CH]C[N+](=O)[O-], 359
- formyl: CC(CC=O)C(=O)O, [CH3] + O=CC[CH]C(=O)O, 352
- tert-butyl: CC(CC(C)(C)C)C(=O)O, [CH3] + CC(C)(C)C[CH]C(=O)O, 340